**Computed geometry and vibrations (isolated molecules, Å, at the energy minimum)**

**COC[P@@](C)[C@H]1CCCO[C@@H]1OC(F)(F)F, C9H16F3O3P**

32
COC[P@@](C)[C@H]1CCCO[C@@H]1OC(F)(F)F
C -2.2585 2.8277 -1.1355
O -1.6848 1.7329 -0.4513
C -1.3661 2.0615 0.8850
P -0.5694 0.6668 1.7846
C -1.8525 -0.6196 1.5131
C 0.7985 0.2933 0.5685
C 2.0088 -0.3378 1.2648
C 1.7195 -1.7983 1.5845
C 1.3267 -2.5205 0.3119
O 0.2070 -1.8953 -0.3215
C 0.3858 -0.5562 -0.6243
O 1.4536 -0.3931 -1.6020
C 1.0982 -0.5204 -2.8851
F 2.1801 -0.3575 -3.6326
F 0.1970 0.3982 -3.2596
F 0.5696 -1.7107 -3.1725
H -1.5679 3.6756 -1.1634
H -2.4684 2.5010 -2.1498
H -3.1878 3.1451 -0.6542
H -0.6799 2.9178 0.9140
H -2.2696 2.3492 1.4384
H -1.4960 -1.5820 1.8717
H -2.1545 -0.7186 0.4737
H -2.7182 -0.3319 2.1107
H 1.0762 1.2753 0.1792
H 2.8740 -0.2789 0.6005
H 2.2459 0.2219 2.1689
H 0.9074 -1.8704 2.3125
H 2.5936 -2.2831 2.0211
H 2.1671 -2.5455 -0.3863
H 1.0051 -3.5407 0.5029
H -0.5407 -0.2060 -1.0678

Harmonic vibrations (cm^-1): 2, 36, 43, 78, 91, 103, 126, 145, 158, 199, 204, 221, 230, 248, 264, 288, 345, 358, 381, 426, 450, 483, 511, 548, 619, 644, 689, 694, 726, 743, 759, 835, 850, 869, 898, 907, 916, 934, 941, 984, 1003, 1032, 1062, 1091, 1121, 1147, 1172, 1185, 1196, 1206, 1217, 1236, 1254, 1259, 1273, 1308, 1321, 1326, 1333, 1348, 1361, 1391, 1400, 1419, 1438, 1462, 1470, 1476, 1490, 1491, 1497, 1499, 1516, 1518, 2972, 2999, 3014, 3033, 3040, 3041, 3045, 3059, 3059, 3089, 3096, 3125, 3130, 3142, 3152, 3155
Zero-point energy: 161.0 kcal/mol
Entropy at 298.15 K (vibrations below 60 cm^-1 counted as 60): 554.6 J/(mol K)
Rotational constants (GHz): 0.569, 0.401, 0.280

**COC[P@@](C)[C@H]1CCCO[C@H]1OC(F)(F)F, C9H16F3O3P**

32
COC[P@@](C)[C@H]1CCCO[C@H]1OC(F)(F)F
C 3.4807 1.6862 -1.4893
O 2.1440 1.3629 -1.1716
C 1.7675 1.8934 0.0813
P 0.0010 1.5675 0.5001
C -0.7721 2.3014 -0.9975
C -0.0452 -0.2289 0.0350
C 0.7220 -1.0936 1.0352
C 0.6109 -2.5596 0.6308
C -0.8477 -2.9421 0.4899
O -1.5235 -2.0931 -0.4426
C -1.4662 -0.7463 -0.1244
O -2.1502 -0.4917 1.1282
C -3.4665 -0.2653 1.0484
F -4.1395 -1.2541 0.4594
F -3.9374 -0.1121 2.2745
F -3.7461 0.8500 0.3552
H 3.6153 2.7691 -1.5637
H 4.1687 1.2989 -0.7318
H 3.7062 1.2284 -2.4480
H 2.4025 1.4856 0.8776
H 1.8986 2.9838 0.0940
H -0.5767 3.3737 -0.9924
H -1.8515 2.1647 -0.9607
H -0.3732 1.8732 -1.9161
H 0.4188 -0.3297 -0.9494
H 1.7670 -0.7845 1.0646
H 0.3097 -0.9498 2.0369
H 1.0829 -3.2057 1.3724
H 1.1181 -2.7191 -0.3228
H -0.9683 -3.9460 0.0923
H -1.3536 -2.8868 1.4570
H -1.9965 -0.2303 -0.9225

Harmonic vibrations (cm^-1): 18, 29, 48, 69, 87, 94, 124, 141, 156, 182, 204, 208, 223, 261, 288, 304, 321, 356, 381, 412, 442, 460, 530, 552, 566, 633, 684, 701, 718, 756, 783, 832, 860, 864, 897, 913, 928, 938, 952, 987, 1006, 1024, 1070, 1103, 1146, 1155, 1163, 1184, 1190, 1202, 1216, 1229, 1258, 1262, 1275, 1306, 1319, 1322, 1344, 1354, 1370, 1388, 1403, 1414, 1429, 1470, 1477, 1479, 1485, 1493, 1495, 1499, 1517, 1517, 2974, 2998, 3014, 3037, 3038, 3039, 3042, 3055, 3056, 3088, 3096, 3110, 3123, 3127, 3136, 3140
Zero-point energy: 160.9 kcal/mol
Entropy at 298.15 K (vibrations below 60 cm^-1 counted as 60): 558.8 J/(mol K)
Rotational constants (GHz): 0.745, 0.304, 0.245

**O=C=C(CC(F)F)c1cccs1, C8H6F2OS**

18
O=C=C(CC(F)F)c1cccs1
O 1.8505 -2.9794 0.6299
C 1.3954 -1.9268 0.4543
C 0.8921 -0.7192 0.2586
C 1.7715 0.3283 -0.3736
C 1.4032 0.5730 -1.8177
F 1.7072 -0.5224 -2.5598
F 2.1458 1.6038 -2.3018
C -0.4936 -0.4173 0.6098
C -1.0693 0.8237 0.7125
C -2.4437 0.7652 1.0778
C -2.8897 -0.5114 1.2435
S -1.6488 -1.6561 0.9385
H 1.6844 1.2690 0.1706
H 2.8194 0.0314 -0.3508
H 0.3509 0.8048 -1.9751
H -0.5336 1.7463 0.5479
H -3.0685 1.6341 1.2128
H -3.8733 -0.8471 1.5227

Harmonic vibrations (cm^-1): 20, 46, 60, 80, 110, 191, 234, 312, 354, 410, 469, 486, 499, 540, 573, 583, 664, 698, 714, 762, 823, 863, 877, 909, 973, 1065, 1075, 1102, 1107, 1152, 1233, 1255, 1280, 1320, 1353, 1404, 1416, 1442, 1476, 1494, 1572, 2181, 3064, 3103, 3123, 3211, 3227, 3260
Zero-point energy: 77.4 kcal/mol
Entropy at 298.15 K (vibrations below 60 cm^-1 counted as 60): 448.5 J/(mol K)
Rotational constants (GHz): 1.187, 0.549, 0.418

**NCc1cc(CNC2CCCCC2)ccc1[N+](=O)[O-], C14H21N3O2**

40
NCc1cc(CNC2CCCCC2)ccc1[N+](=O)[O-]
N -3.8860 -3.5055 0.1501
C -3.6604 -2.1076 -0.2142
C -2.4148 -1.5887 0.4597
C -1.1889 -1.7318 -0.1921
C 0.0054 -1.2686 0.3459
C 1.3139 -1.5001 -0.3730
N 2.2346 -0.3736 -0.2838
C 2.1975 0.5258 -1.4408
C 0.8903 1.3166 -1.4955
C 0.7699 2.3349 -0.3669
C 1.9708 3.2744 -0.3468
C 3.2706 2.4851 -0.2354
C 3.3893 1.4769 -1.3746
C -0.0156 -0.6188 1.5800
C -1.2122 -0.4430 2.2507
C -2.3847 -0.9405 1.6927
N -3.6076 -0.7513 2.4758
O -4.4742 -1.6163 2.4063
O -3.6863 0.2497 3.1720
H -4.2021 -3.5401 1.1109
H -4.6313 -3.8869 -0.4174
H -4.5065 -1.4529 0.0072
H -3.4871 -2.0684 -1.2896
H -1.1819 -2.2217 -1.1588
H 1.7926 -2.3677 0.0859
H 1.1026 -1.7725 -1.4157
H 3.1768 -0.7274 -0.1929
H 2.2722 -0.0616 -2.3693
H 0.8630 1.8382 -2.4568
H 0.0382 0.6346 -1.4879
H 0.7076 1.8110 0.5882
H -0.1558 2.9009 -0.4818
H 1.9858 3.8640 -1.2694
H 1.8849 3.9811 0.4797
H 3.2893 1.9569 0.7201
H 4.1288 3.1588 -0.2494
H 4.3133 0.8990 -1.2835
H 3.4481 2.0129 -2.3258
H 0.9082 -0.2415 1.9943
H -1.2585 0.0655 3.2017

Harmonic vibrations (cm^-1): 21, 31, 39, 58, 92, 119, 126, 142, 164, 202, 241, 268, 276, 290, 304, 314, 322, 370, 394, 408, 419, 476, 480, 522, 548, 579, 612, 637, 662, 720, 740, 779, 787, 800, 816, 842, 852, 862, 877, 887, 889, 905, 932, 944, 954, 993, 1013, 1032, 1044, 1058, 1068, 1074, 1100, 1106, 1124, 1138, 1164, 1173, 1182, 1189, 1201, 1264, 1268, 1293, 1297, 1303, 1312, 1325, 1333, 1357, 1360, 1369, 1384, 1389, 1392, 1394, 1401, 1416, 1427, 1459, 1477, 1482, 1489, 1489, 1494, 1504, 1513, 1519, 1525, 1576, 1637, 1657, 1663, 2930, 2973, 3012, 3018, 3026, 3028, 3037, 3045, 3058, 3061, 3074, 3077, 3084, 3084, 3094, 3165, 3202, 3223, 3504, 3535, 3590
Zero-point energy: 217.2 kcal/mol
Entropy at 298.15 K (vibrations below 60 cm^-1 counted as 60): 562.6 J/(mol K)
Rotational constants (GHz): 0.760, 0.188, 0.168

**CC(=O)CCSSCS(C)(=O)=O, C6H12O3S3**

24
CC(=O)CCSSCS(C)(=O)=O
C -1.0549 3.9275 -0.1740
C -1.1599 2.7115 0.7056
O -1.1658 2.7904 1.9162
C -1.2478 1.3739 0.0107
C -1.3751 0.2211 0.9850
S 0.0657 0.1179 2.1042
S 0.7636 -1.7760 1.8580
C 2.0201 -1.6405 0.5688
S 1.4418 -1.8652 -1.1038
C 0.7817 -3.5014 -1.1057
O 0.3610 -0.9514 -1.3457
O 2.5993 -1.8384 -1.9494
H -0.1553 3.8600 -0.7863
H -1.0210 4.8243 0.4360
H -1.9044 3.9710 -0.8557
H -0.3735 1.2405 -0.6286
H -2.1121 1.3920 -0.6605
H -1.4323 -0.7227 0.4523
H -2.2509 0.3435 1.6186
H 2.4759 -0.6510 0.5847
H 2.7853 -2.3964 0.7459
H 1.5789 -4.2065 -0.8874
H -0.0214 -3.5640 -0.3769
H 0.4011 -3.6601 -2.1120

Harmonic vibrations (cm^-1): 28, 40, 50, 76, 84, 97, 104, 155, 189, 203, 221, 278, 287, 288, 319, 368, 432, 448, 464, 511, 520, 599, 671, 684, 737, 758, 780, 854, 855, 914, 971, 981, 981, 1027, 1068, 1126, 1174, 1186, 1204, 1227, 1232, 1320, 1350, 1368, 1384, 1405, 1408, 1449, 1457, 1460, 1467, 1474, 1486, 1768, 3033, 3046, 3062, 3063, 3080, 3094, 3116, 3137, 3158, 3164, 3169, 3176
Zero-point energy: 114.8 kcal/mol
Entropy at 298.15 K (vibrations below 60 cm^-1 counted as 60): 524.2 J/(mol K)
Rotational constants (GHz): 1.047, 0.362, 0.301

**O[C@@H](c1ccoc1)c1nnnc2ccccc12, C12H9N3O2**

26
O[C@@H](c1ccoc1)c1nnnc2ccccc12
O 0.3619 1.7587 2.6321
C 0.6278 1.0876 1.4263
C 1.1982 -0.2775 1.6736
C 0.5175 -1.4184 2.2178
C 1.4403 -2.4058 2.2816
O 2.6451 -1.9740 1.8192
C 2.4753 -0.6770 1.4576
C -0.6304 0.9751 0.5849
N -1.7430 1.2585 1.2090
N -2.9532 1.1797 0.5714
N -3.0277 0.8521 -0.6634
C -1.8901 0.5565 -1.3754
C -2.0368 0.2155 -2.7349
C -0.9188 -0.0930 -3.4680
C 0.3607 -0.0724 -2.8707
C 0.5167 0.2598 -1.5467
C -0.6228 0.5850 -0.7799
H -0.6027 1.8049 2.7092
H 1.3611 1.6724 0.8623
H -0.5118 -1.4784 2.5262
H 1.4066 -3.4258 2.6158
H 3.3457 -0.1709 1.0804
H -3.0296 0.2070 -3.1600
H -1.0122 -0.3566 -4.5117
H 1.2270 -0.3236 -3.4657
H 1.4952 0.2606 -1.0912

Harmonic vibrations (cm^-1): 25, 48, 52, 106, 165, 173, 191, 239, 299, 325, 406, 418, 448, 467, 488, 519, 555, 584, 615, 654, 663, 693, 746, 758, 770, 794, 812, 832, 840, 873, 887, 894, 923, 951, 984, 986, 1014, 1038, 1047, 1059, 1101, 1127, 1164, 1182, 1202, 1238, 1255, 1265, 1288, 1296, 1303, 1344, 1381, 1415, 1431, 1457, 1470, 1525, 1544, 1573, 1623, 1637, 1661, 3024, 3192, 3204, 3217, 3220, 3257, 3273, 3292, 3677
Zero-point energy: 121.8 kcal/mol
Entropy at 298.15 K (vibrations below 60 cm^-1 counted as 60): 475.1 J/(mol K)
Rotational constants (GHz): 0.768, 0.381, 0.299